Reaction enthalpies from bond strengths, calculated (isolated molecules, 298.15 K, bond dissociation enthalpies in kcal/mol, ±0.5 kcal/mol):

N#CCC=CCS + OO → N#CCC=CO + OCS: ΔH -53.1 kcal/mol
  broken: C-C in N#CCC=CCS 96.0, O-O in OO 50.1
  formed: C-O in N#CCC=CO 110.1, C-O in OCS 89.1

OB(O)C(Cl)Cl + O → OB(O)C(O)(Cl)Cl + [H][H]: ΔH 15.5 kcal/mol
  broken: C-H in OB(O)C(Cl)Cl 87.3, O-H in O 118.6
  formed: C-O in OB(O)C(O)(Cl)Cl 86.3, H-H in [H][H] 104.1

Clc1ccc2ccc(C3CC3)nc2c1 + CCl → C + Clc1ccc2ccc(C3(Cl)CC3)nc2c1: ΔH -3.7 kcal/mol
  broken: H-C in Clc1ccc2ccc(C3CC3)nc2c1 100.9, C-Cl in CCl 83.6
  formed: H-C in C 104.7, C-Cl in Clc1ccc2ccc(C3(Cl)CC3)nc2c1 83.5

C#CCCOC=CCC(C)=O + C → CC + C#CCCOC=CCC=O: ΔH 10.0 kcal/mol
  broken: C-C in C#CCCOC=CCC(C)=O 84.3, C-H in C 104.7
  formed: C-C in CC 90.0, C-H in C#CCCOC=CCC=O 89.0

O=CC1CCCC1O + BrBr → OC1CCCC1Br + O=CBr: ΔH -9.9 kcal/mol
  broken: C-C in O=CC1CCCC1O 82.1, Br-Br in BrBr 46.0
  formed: C-Br in OC1CCCC1Br 70.3, C-Br in O=CBr 67.7

FC=CS + F → FC(F)=CS + [H][H]: ΔH 18.9 kcal/mol
  broken: C-H in FC=CS 114.0, F-H in F 136.3
  formed: C-F in FC(F)=CS 127.3, H-H in [H][H] 104.1